## Computed conformers (gas phase, atoms numbered as in the SMILES, hydrogens last, machine-learned potential, ±0.1 kcal/mol)

### O=C(N[C@]1(O)CCO[C@H](Br)C1)N[C@@]12CCCC[C@H]1NCCC2

{"conformer": "1", "shape": "O1-C2-N3-C4 -9°; C2-N3-C4-O5 -53°; N3-C4-O5-H24 60°; O1-C2-N12-C13 -11°; C2-N12-C13-C14 64°; hydrogen bond O5-H···O1 2.06 Å", "energy_above_the_lowest_kcal_per_mol": 0.00}
{"conformer": "2", "shape": "O1-C2-N3-C4 13°; C2-N3-C4-O5 -54°; N3-C4-O5-H24 48°; O1-C2-N12-C13 0°; C2-N12-C13-C14 49°; hydrogen bond O5-H···O1 1.85 Å", "energy_above_the_lowest_kcal_per_mol": 2.08}
{"conformer": "3", "shape": "O1-C2-N3-C4 -7°; C2-N3-C4-O5 -48°; N3-C4-O5-H24 55°; O1-C2-N12-C13 -11°; C2-N12-C13-C14 66°; hydrogen bond O5-H···O1 1.96 Å", "energy_above_the_lowest_kcal_per_mol": 3.22}
{"conformer": "4", "shape": "O1-C2-N3-C4 9°; C2-N3-C4-O5 -52°; N3-C4-O5-H24 49°; O1-C2-N12-C13 -157°; C2-N12-C13-C14 -172°; hydrogen bond N3-H···N19 1.82 Å; hydrogen bond O5-H···O1 1.87 Å", "energy_above_the_lowest_kcal_per_mol": 6.17}

### O=C(N[C@]1(O)CCO[C@H](Br)C1)N[C@@]12CCCC[C@@H]1NCCC2

{"conformer": "1", "shape": "O1-C2-N3-C4 -15°; C2-N3-C4-O5 -173°; N3-C4-O5-H24 -68°; O1-C2-N12-C13 -13°; C2-N12-C13-C14 67°; N3 on C4 equatorial; O5 on C4 axial; Br10 on C9 equatorial; N12 on C13 equatorial; C22 on C13 axial; N19 on C18 equatorial; N12 on C13 axial; C14 on C13 equatorial; C17 on C18 axial", "energy_above_the_lowest_kcal_per_mol": 0.00}
{"conformer": "2", "shape": "O1-C2-N3-C4 -3°; C2-N3-C4-O5 -49°; N3-C4-O5-H24 53°; O1-C2-N12-C13 -151°; C2-N12-C13-C14 -87°; N3 on C4 equatorial; O5 on C4 axial; Br10 on C9 equatorial; N12 on C13 equatorial; C22 on C13 axial; N19 on C18 equatorial; N12 on C13 axial; C14 on C13 equatorial; C17 on C18 axial; hydrogen bond O5-H···O1 1.93 Å", "energy_above_the_lowest_kcal_per_mol": 2.25}
{"conformer": "3", "shape": "O1-C2-N3-C4 -15°; C2-N3-C4-O5 -174°; N3-C4-O5-H24 -69°; O1-C2-N12-C13 20°; C2-N12-C13-C14 -71°; N3 on C4 equatorial; O5 on C4 axial; Br10 on C9 equatorial; N12 on C13 equatorial; C22 on C13 axial; N19 on C18 equatorial; N12 on C13 axial; C14 on C13 equatorial; C17 on C18 axial", "energy_above_the_lowest_kcal_per_mol": 3.48}
{"conformer": "4", "shape": "O1-C2-N3-C4 11°; C2-N3-C4-O5 178°; N3-C4-O5-H24 67°; O1-C2-N12-C13 147°; C2-N12-C13-C14 -93°; N3 on C4 equatorial; O5 on C4 axial; Br10 on C9 equatorial; N12 on C13 equatorial; C22 on C13 axial; N19 on C18 equatorial; N12 on C13 axial; C14 on C13 equatorial; C17 on C18 axial; hydrogen bond N3-H···N19 1.94 Å", "energy_above_the_lowest_kcal_per_mol": 4.41}
{"conformer": "5", "shape": "O1-C2-N3-C4 18°; C2-N3-C4-O5 -56°; N3-C4-O5-H24 51°; O1-C2-N12-C13 1°; C2-N12-C13-C14 -64°; hydrogen bond N3-H···O8 2.25 Å; hydrogen bond O5-H···O1 1.85 Å", "energy_above_the_lowest_kcal_per_mol": 5.71}

### O=C(N[C@]1(OC(F)(F)F)NCCO1)C1CC1

{"conformer": "1", "shape": "O1-C2-N3-C4 14°; C2-N3-C4-O5 64°; N3-C4-O5-C6 81°; C4-O5-C6-F7 78°; O1-C2-C14-C15 151°; hydrogen bond N10-H···O1 2.26 Å", "energy_above_the_lowest_kcal_per_mol": 0.00}
{"conformer": "2", "shape": "O1-C2-N3-C4 -18°; C2-N3-C4-O5 177°; N3-C4-O5-C6 86°; C4-O5-C6-F7 -166°; O1-C2-C14-C15 -148°", "energy_above_the_lowest_kcal_per_mol": 0.99}
{"conformer": "3", "shape": "O1-C2-N3-C4 15°; C2-N3-C4-O5 73°; N3-C4-O5-C6 79°; C4-O5-C6-F7 79°; O1-C2-C14-C15 150°; hydrogen bond N10-H···O1 2.04 Å", "energy_above_the_lowest_kcal_per_mol": 1.70}
{"conformer": "4", "shape": "O1-C2-N3-C4 -11°; C2-N3-C4-O5 179°; N3-C4-O5-C6 -85°; C4-O5-C6-F7 -78°; O1-C2-C14-C15 -63°; hydrogen bond N10-H···O1 2.08 Å", "energy_above_the_lowest_kcal_per_mol": 1.96}

### O=C(NC1(S)CSC1)c1nncn1C[C@H]1CCCC[C@H]1C(F)F

{"conformer": "1", "shape": "O1-C2-N3-C4 2°; C2-N3-C4-S5 67°; N3-C4-S5-H25 -58°; O1-C2-C9-N10 -179°; C12-N13-C14-C15 -103°; C14 on C15 equatorial; C21 on C20 axial", "energy_above_the_lowest_kcal_per_mol": 0.00}
{"conformer": "2", "shape": "O1-C2-N3-C4 2°; C2-N3-C4-S5 176°; N3-C4-S5-H25 68°; O1-C2-C9-N10 176°; C12-N13-C14-C15 -102°; C14 on C15 equatorial; C21 on C20 axial", "energy_above_the_lowest_kcal_per_mol": 0.63}
{"conformer": "3", "shape": "O1-C2-N3-C4 5°; C2-N3-C4-S5 73°; N3-C4-S5-H25 178°; O1-C2-C9-N10 -176°; C12-N13-C14-C15 77°; C14 on C15 equatorial; C21 on C20 axial", "energy_above_the_lowest_kcal_per_mol": 2.26}
{"conformer": "4", "shape": "O1-C2-N3-C4 4°; C2-N3-C4-S5 71°; N3-C4-S5-H25 -63°; O1-C2-C9-N10 -165°; C12-N13-C14-C15 -44°; C14 on C15 equatorial; C21 on C20 axial", "energy_above_the_lowest_kcal_per_mol": 2.36}
{"conformer": "5", "shape": "O1-C2-N3-C4 3°; C2-N3-C4-S5 178°; N3-C4-S5-H25 69°; O1-C2-C9-N10 180°; C12-N13-C14-C15 104°; C14 on C15 equatorial; C21 on C20 axial", "energy_above_the_lowest_kcal_per_mol": 2.55}

### O=C(N[C@]1([N+](=O)[O-])C[C@H]([N+](=O)[O-])[C@H]1Cl)[C@H]1C[C@@H]1O

{"conformer": "1", "shape": "O1-C2-N3-C4 12°; C2-N3-C4-N5 70°; N3-C4-N5-O6 20°; C8-C9-N10-O11 -62°; O1-C2-C15-C16 -32°", "energy_above_the_lowest_kcal_per_mol": 0.00}
{"conformer": "2", "shape": "O1-C2-N3-C4 12°; C2-N3-C4-N5 70°; N3-C4-N5-O6 -164°; C8-C9-N10-O11 115°; O1-C2-C15-C16 -34°", "energy_above_the_lowest_kcal_per_mol": 0.22}
{"conformer": "3", "shape": "O1-C2-N3-C4 -5°; C2-N3-C4-N5 -177°; N3-C4-N5-O6 -168°; C8-C9-N10-O11 -132°; O1-C2-C15-C16 -28°", "energy_above_the_lowest_kcal_per_mol": 0.65}
{"conformer": "4", "shape": "O1-C2-N3-C4 -4°; C2-N3-C4-N5 -179°; N3-C4-N5-O6 -168°; C8-C9-N10-O11 -131°; O1-C2-C15-C16 -29°", "energy_above_the_lowest_kcal_per_mol": 0.86}

### O=C(N[C@]1([N+](=O)[O-])C[C@H]([N+](=O)[O-])[C@@H]1Cl)[C@@H]1C[C@H]1O

{"conformer": "1", "shape": "O1-C2-N3-C4 4°; C2-N3-C4-N5 72°; N3-C4-N5-O6 9°; C8-C9-N10-O11 -11°; O1-C2-C15-C16 27°", "energy_above_the_lowest_kcal_per_mol": 0.00}
{"conformer": "2", "shape": "O1-C2-N3-C4 -5°; C2-N3-C4-N5 -64°; N3-C4-N5-O6 159°; C8-C9-N10-O11 -177°; O1-C2-C15-C16 29°", "energy_above_the_lowest_kcal_per_mol": 0.87}
{"conformer": "3", "shape": "O1-C2-N3-C4 7°; C2-N3-C4-N5 71°; N3-C4-N5-O6 -172°; C8-C9-N10-O11 -178°; O1-C2-C15-C16 25°", "energy_above_the_lowest_kcal_per_mol": 1.01}
{"conformer": "4", "shape": "O1-C2-N3-C4 10°; C2-N3-C4-N5 -58°; N3-C4-N5-O6 148°; C8-C9-N10-O11 160°; O1-C2-C15-C16 29°", "energy_above_the_lowest_kcal_per_mol": 2.34}